**Proton affinities, calculated (isolated molecules, 298.15 K, machine-learned potential, ±2 kJ/mol)**

**C#CC(C=C)OC(=O)CCC(C)=O**

ion formed: atom; proton affinity (kJ/mol)
- C#CC(C=C)OC(=[OH+])CCC(C)=O: O; 901

**C#CC(C=C)OC(=O)CS**

- C#CC(C=C)OC(=[OH+])CS: O; 846
- C#CC(C=C)[OH+]C(=O)CS: O; 775

**C#CC(C=C)OC(C)=O**

- C#CC(C=C)[OH+]C(C)=O: O; 764

**C#CCC(=O)OC(C#CC)C=C**

- C#CCC(=[OH+])OC(C#CC)C=C: O; 859
- C#CCC(=O)[OH+]C(C#CC)C=C: O; 769

**C#CCC(=O)OC(C=C)c1ccc(C#N)cc1**

- C#CCC(=[OH+])OC(C=C)c1ccc(C#N)cc1: O; 836
- C#CCC(=O)OC(C=C)c1ccc(C#[NH+])cc1: N; 826
- C#CCC(=O)[OH+]C(C=C)c1ccc(C#N)cc1: O; 765

**C#CCC(=O)OCC=C**

- C#CCC(=[OH+])OCC=C: O; 847
- C#CCC(=O)[OH+]CC=C: O; 760

**C#CCC(C=C)OC(=O)CC**

- C#CCC(C=C)OC(=[OH+])CC: O; 854
- C#CCC(C=C)[OH+]C(=O)CC: O; 790

**C=CC(Br)OC(=O)CC#CC**

- C=CC(Br)OC(=[OH+])CC#CC: O; 841
- C=CC(Br)[OH+]C(=O)CC#CC: O; 755